Calculated geometry (gas phase, Å, at the energy minimum)

20
C8H9BrFN
F 0.89 1.01 2.59
C 0.07 -0.66 -0.35
H 2.56 1.56 0.60
C -0.82 -1.09 0.64
C -0.37 -0.70 -1.66
Br 1.12 2.43 -1.19
H -0.52 -1.09 1.68
C 1.45 -0.18 0.01
H 0.76 2.80 1.69
N -2.52 -1.55 -0.99
H 2.14 -0.38 -0.81
H -2.79 -1.85 1.02
C 0.61 1.75 1.45
H 1.81 -0.71 0.89
C 1.54 1.31 0.35
C -1.66 -1.15 -1.93
H -0.43 1.58 1.18
H -2.02 -1.18 -2.95
H 0.27 -0.39 -2.47
C -2.08 -1.52 0.27

Structure: FC[C@H](Br)Cc1ccncc1

24
C6H10BNO6
C -0.99 -1.40 0.27
H 4.25 1.40 -0.98
O 3.80 0.96 -1.71
C 1.64 0.07 -2.58
H 0.10 -1.41 0.32
H -2.59 0.23 3.54
N -1.52 -0.91 1.52
H 2.30 -0.52 -3.21
H -2.34 -1.33 1.91
O 0.53 -1.98 -1.98
C -1.82 0.88 3.15
H 1.12 0.98 0.08
O 2.05 1.08 -0.18
B 2.49 0.73 -1.40
C 0.53 -0.79 -2.10
O -0.34 0.99 1.27
C -1.49 -0.51 -0.87
O -2.62 -0.15 -0.96
O -0.55 -0.02 -1.75
H 1.23 0.89 -3.17
C -1.17 0.34 1.91
H -1.33 -2.41 0.10
H -2.24 1.86 2.92
H -1.05 1.02 3.91

Structure: CC(=O)NCC(=O)OC(=O)CB(O)O

36
C11H17N3O5
C -1.54 3.34 -0.81
H -1.99 4.25 -1.19
H -2.28 -0.80 0.24
C 0.76 -3.16 1.55
H -1.43 -1.74 2.27
C 2.19 -0.68 0.99
H 2.95 -1.37 1.35
C 0.09 -2.03 0.78
O 2.42 0.08 -1.84
C -1.98 -0.12 -2.21
C -0.75 -1.14 1.67
C 1.28 0.71 -1.48
N 0.50 -0.06 -0.67
H -0.44 1.55 0.22
H -1.90 3.15 0.20
H -2.55 0.23 -3.07
H 1.62 -1.80 -0.70
C -0.73 0.60 -0.22
H 3.16 1.72 2.43
O -2.55 2.43 -2.76
C -1.56 -0.20 0.79
O -1.73 -1.29 -2.00
O 1.01 1.82 -1.86
H -0.46 3.44 -0.79
N 2.19 0.53 1.37
C 1.13 -1.17 0.04
H 2.88 0.71 -2.40
C -1.93 2.23 -1.75
H -2.12 0.52 1.38
O 3.25 0.78 2.26
H -0.00 -3.85 1.93
H -0.11 -0.58 2.36
H -0.56 -2.46 0.00
H 1.44 -3.73 0.92
H 1.32 -2.79 2.41
N -1.57 0.91 -1.38

Structure: CC(=O)N(C=O)[C@H]1CC[C@H](C)[C@H](/C=N/O)N1C(=O)O